Isomers (computed, isolated molecules, 298.15 K, machine-learned potential, ±0.2 kcal/mol)

C6H15BO4

isomer	enthalpy above the lowest of these (kcal/mol)
CC(C)C[C@@H](O)[C@@H](O)B(O)O	0.0
CC(C)C[C@@H](O)[C@H](O)B(O)O	1.3

C5H8BrNO2

isomer	enthalpy above the lowest of these (kcal/mol)
O=NO[C@@H]1CCC[C@H]1Br	0.0
O=NO[C@@H]1CCC[C@@H]1Br	1.5

C11H20FNO

isomer	enthalpy above the lowest of these (kcal/mol)
CC(=O)N[C@@]1(F)CC[C@H](C(C)(C)C)C1	0.0
CC(=O)N[C@@]1(F)CC[C@@H](C(C)(C)C)C1	0.2

C15H18O

isomer	enthalpy above the lowest of these (kcal/mol)
C=C/C=C(/C(=O)C(C)C)c1ccc(C)cc1	0.0
C=C/C=C(\C(=O)C(C)C)c1ccc(C)cc1	1.0